**Calculated enthalpies of homolysis (isolated molecules, 298.15 K, machine-learned potential, ±0.5 kcal/mol)**

Nc1ccc(NO)nc1:

| bond | radicals formed | enthalpy of homolysis (kcal/mol) |
| --- | --- | --- |
| C-N | amino radical ([NH2]) + ONc1cc[c]cn1 | 103.7 |
| C-N | Nc1cc[c]nc1 + [NH]O | 84.0 |
| N-O | [NH]c1ccc(N)cn1 + hydroxyl radical ([OH]) | 48.6 |
| N-H | [NH]c1ccc(NO)nc1 + hydrogen atom ([H]) | 87.9 |
| C-H | Nc1[c]cc(NO)nc1 + hydrogen atom ([H]) | 112.7 |
| C-H | Nc1c[c]c(NO)nc1 + hydrogen atom ([H]) | 113.9 |
| N-H | Nc1ccc([N]O)nc1 + hydrogen atom ([H]) | 73.0 |
| O-H | Nc1ccc(N[O])nc1 + hydrogen atom ([H]) | 70.6 |
| C-H | Nc1[c]nc(NO)cc1 + hydrogen atom ([H]) | 107.4 |

Nc1ccc(S)c(S)c1:

| bond | radicals formed | enthalpy of homolysis (kcal/mol) |
| --- | --- | --- |
| C-N | amino radical ([NH2]) + Sc1c[c]ccc1S | 105.0 |
| C-S | Nc1cc[c]c(S)c1 + sulfanyl radical ([SH]) | 89.7 |
| C-S | Nc1c[c]c(S)cc1 + sulfanyl radical ([SH]) | 89.6 |
| N-H | [NH]c1ccc(S)c(S)c1 + hydrogen atom ([H]) | 90.4 |
| C-H | Nc1[c]cc(S)c(S)c1 + hydrogen atom ([H]) | 113.8 |
| C-H | Nc1c[c]c(S)c(S)c1 + hydrogen atom ([H]) | 112.9 |
| S-H | Nc1ccc([S])c(S)c1 + hydrogen atom ([H]) | 74.3 |
| S-H | Nc1ccc(S)c([S])c1 + hydrogen atom ([H]) | 78.5 |
| C-H | Nc1[c]c(S)c(S)cc1 + hydrogen atom ([H]) | 113.6 |

Nc1ccc2snnc2c1:

| bond | radicals formed | enthalpy of homolysis (kcal/mol) |
| --- | --- | --- |
| C-N | amino radical ([NH2]) + [c]1ccc2snnc2c1 | 104.8 |
| N-H | [NH]c1ccc2snnc2c1 + hydrogen atom ([H]) | 91.6 |
| C-H | Nc1[c]cc2snnc2c1 + hydrogen atom ([H]) | 113.5 |
| C-H | Nc1c[c]c2snnc2c1 + hydrogen atom ([H]) | 113.4 |
| C-H | Nc1[c]c2nnsc2cc1 + hydrogen atom ([H]) | 115.7 |

Nc1cccc(C(=O)c2ccc[nH]2)c1:

| bond | radicals formed | enthalpy of homolysis (kcal/mol) |
| --- | --- | --- |
| C-N | amino radical ([NH2]) + O=C(c1c[c]ccc1)c1ccc[nH]1 | 104.5 |
| C-C | Nc1c[c]ccc1 + O=[C]c1ccc[nH]1 | 99.7 |
| C-C | Nc1cccc([C]=O)c1 + [c]1ccc[nH]1 | 110.1 |
| N-H | [NH]c1cccc(C(=O)c2ccc[nH]2)c1 + hydrogen atom ([H]) | 91.6 |
| C-H | Nc1[c]ccc(C(=O)c2ccc[nH]2)c1 + hydrogen atom ([H]) | 113.2 |
| C-H | Nc1c[c]cc(C(=O)c2ccc[nH]2)c1 + hydrogen atom ([H]) | 112.6 |
| C-H | Nc1cc[c]c(C(=O)c2ccc[nH]2)c1 + hydrogen atom ([H]) | 112.6 |
| C-H | Nc1cccc(C(=O)c2[c]cc[nH]2)c1 + hydrogen atom ([H]) | 118.4 |
| C-H | Nc1cccc(C(=O)c2c[c]c[nH]2)c1 + hydrogen atom ([H]) | 119.5 |
| C-H | Nc1cccc(C(=O)c2cc[c][nH]2)c1 + hydrogen atom ([H]) | 119.5 |
| N-H | Nc1cccc(C(=O)C2=CC=C[N]2)c1 + hydrogen atom ([H]) | 99.4 |
| C-H | Nc1[c]c(C(=O)c2ccc[nH]2)ccc1 + hydrogen atom ([H]) | 112.6 |

Nc1cccc(F)c1O:

| bond | radicals formed | enthalpy of homolysis (kcal/mol) |
| --- | --- | --- |
| C-N | amino radical ([NH2]) + Oc1[c]cccc1F | 106.6 |
| C-F | Nc1ccc[c]c1O + fluorine atom ([F]) | 126.4 |
| C-O | Nc1[c]c(F)ccc1 + hydroxyl radical ([OH]) | 113.8 |
| N-H | [NH]c1cccc(F)c1O + hydrogen atom ([H]) | 87.1 |
| C-H | Nc1[c]ccc(F)c1O + hydrogen atom ([H]) | 114.1 |
| C-H | Nc1c[c]cc(F)c1O + hydrogen atom ([H]) | 113.5 |
| C-H | Nc1cc[c]c(F)c1O + hydrogen atom ([H]) | 115.9 |
| O-H | Nc1cccc(F)c1[O] + hydrogen atom ([H]) | 79.9 |

Nc1cccc(N)c1Cl:

| bond | radicals formed | enthalpy of homolysis (kcal/mol) |
| --- | --- | --- |
| C-N | amino radical ([NH2]) + Nc1ccc[c]c1Cl | 106.4 |
| C-Cl | Nc1[c]c(N)ccc1 + chlorine atom ([Cl]) | 100.2 |
| N-H | [NH]c1cccc(N)c1Cl + hydrogen atom ([H]) | 91.2 |
| C-H | Nc1[c]ccc(N)c1Cl + hydrogen atom ([H]) | 114.2 |
| C-H | Nc1c[c]cc(N)c1Cl + hydrogen atom ([H]) | 112.8 |

Nc1cccc(NO)c1:

| bond | radicals formed | enthalpy of homolysis (kcal/mol) |
| --- | --- | --- |
| C-N | amino radical ([NH2]) + ONc1c[c]ccc1 | 104.2 |
| C-N | Nc1c[c]ccc1 + [NH]O | 84.4 |
| N-O | [NH]c1cccc(N)c1 + hydroxyl radical ([OH]) | 49.9 |
| N-H | [NH]c1cccc(NO)c1 + hydrogen atom ([H]) | 90.9 |
| C-H | Nc1[c]ccc(NO)c1 + hydrogen atom ([H]) | 114.1 |
| C-H | Nc1c[c]cc(NO)c1 + hydrogen atom ([H]) | 112.5 |
| C-H | Nc1cc[c]c(NO)c1 + hydrogen atom ([H]) | 114.2 |
| N-H | Nc1cccc([N]O)c1 + hydrogen atom ([H]) | 73.9 |
| O-H | Nc1cccc(N[O])c1 + hydrogen atom ([H]) | 70.7 |
| C-H | Nc1[c]c(NO)ccc1 + hydrogen atom ([H]) | 114.3 |

Nc1cccc(Oc2cccs2)c1:

| bond | radicals formed | enthalpy of homolysis (kcal/mol) |
| --- | --- | --- |
| C-N | amino radical ([NH2]) + [c]1cccc(Oc2cccs2)c1 | 104.3 |
| C-O | Nc1c[c]ccc1 + [O]c1cccs1 | 65.7 |
| C-O | Nc1cccc([O])c1 + [c]1cccs1 | 81.0 |
| N-H | [NH]c1cccc(Oc2cccs2)c1 + hydrogen atom ([H]) | 91.1 |
| C-H | Nc1[c]ccc(Oc2cccs2)c1 + hydrogen atom ([H]) | 114.2 |
| C-H | Nc1c[c]cc(Oc2cccs2)c1 + hydrogen atom ([H]) | 112.6 |
| C-H | Nc1cc[c]c(Oc2cccs2)c1 + hydrogen atom ([H]) | 114.9 |
| C-H | Nc1cccc(Oc2[c]ccs2)c1 + hydrogen atom ([H]) | 117.1 |
| C-H | Nc1cccc(Oc2c[c]cs2)c1 + hydrogen atom ([H]) | 115.3 |
| C-H | Nc1cccc(Oc2cc[c]s2)c1 + hydrogen atom ([H]) | 117.1 |
| C-H | Nc1[c]c(Oc2cccs2)ccc1 + hydrogen atom ([H]) | 114.5 |